Geometry of O=C(Nc1ccncn1)[C@]12CCCC[C@H]1CCC2, C14H19N3O (computed, isolated molecules, Å, at the energy minimum)

37
O=C(Nc1ccncn1)[C@]12CCCC[C@H]1CCC2
C 1.3306 -0.9656 1.3625
C -0.9847 -1.5250 1.0870
H 1.6927 1.0580 -0.4559
C -0.1940 0.7409 0.3033
H -2.7393 -0.8167 0.0930
C 0.4459 -1.3247 -0.9872
C 2.1039 4.6111 -1.1883
H 1.4769 -2.5336 2.8667
H 1.8459 -3.0773 1.2472
H -1.2975 -0.9364 1.9521
H 1.2231 -0.7431 -1.4881
H -1.1456 3.3928 0.2096
C -0.2923 -2.8021 1.5881
H 1.2324 -0.2898 2.2144
C 0.0134 5.0748 -0.5038
H 3.0491 4.9517 -1.5896
H -0.7741 -3.1724 2.4915
H -1.4534 -3.3126 -1.1073
C -1.8500 -2.2960 -1.1794
N 0.8278 1.5114 -0.2097
H -0.5532 -1.7933 -2.8376
N 1.1659 5.5353 -1.0037
N 2.0140 3.3082 -0.9358
H 2.2972 -0.7669 0.8961
C -2.2082 -1.7631 0.2051
O -1.2541 1.2157 0.6589
C -0.8081 -1.4076 -1.8499
C 1.1881 -2.4276 1.8230
H -0.7662 5.8084 -0.3454
C 0.8514 2.8780 -0.4386
H 0.8550 -2.3301 -0.8542
C 0.1478 -0.7394 0.4026
H -2.8864 -2.4533 0.7118
H -2.7497 -2.3556 -1.7927
C -0.2132 3.7459 -0.1936
H -0.3691 -3.5952 0.8439
H -1.2220 -0.4049 -1.9963

Rotational constants (GHz): 0.971, 0.229, 0.217